Vibrations, computed (isolated molecules, harmonic):

CSN1CCN(C=O)CC1, C6H12N2OS:

Frequencies (harmonic, cm-1): 33, 92, 113, 169, 186, 224, 285, 308, 328, 344, 368, 441, 487, 556, 665, 698, 715, 835, 862, 947, 957, 969, 977, 1023, 1033, 1067, 1085, 1139, 1183, 1222, 1232, 1271, 1314, 1323, 1342, 1359, 1387, 1396, 1414, 1426, 1469, 1481, 1487, 1488, 1493, 1496, 1504, 1748, 2964, 2972, 2979, 3033, 3041, 3042, 3103, 3108, 3112, 3135, 3137, 3138
Zero-point energy: 116.8 kcal/mol
Entropy at 298.15 K (vibrations below 60 cm^-1 counted as 60): 419.6 J/(mol K)
Rotational constants (GHz): 2.723, 0.598, 0.571

CSN1CCN(CO)CC1, C6H14N2OS:

Frequencies (harmonic, cm-1): 61, 91, 118, 158, 172, 214, 253, 283, 322, 333, 351, 388, 440, 495, 513, 610, 699, 722, 825, 870, 948, 954, 964, 978, 1024, 1051, 1080, 1086, 1111, 1147, 1170, 1183, 1224, 1233, 1270, 1307, 1321, 1336, 1345, 1361, 1384, 1400, 1404, 1423, 1452, 1468, 1488, 1490, 1494, 1501, 1510, 1531, 2948, 2951, 2974, 2976, 2985, 3042, 3042, 3076, 3105, 3106, 3111, 3134, 3136, 3825
Zero-point energy: 131.5 kcal/mol
Entropy at 298.15 K (vibrations below 60 cm^-1 counted as 60): 428.7 J/(mol K)
Rotational constants (GHz): 3.047, 0.541, 0.514